Bonds broken and formed, computed (isolated molecules, 298.15 K, bond dissociation enthalpies in kcal/mol, machine-learned potential, ±0.5 kcal/mol)

O=Cc1cscn1 + bromine (BrBr) -> O=Cc1csc(Br)n1 + hydrogen bromide (Br)
Broken: C-H in O=Cc1cscn1 112.1, Br-Br in bromine (BrBr) 46.0
Formed: C-Br in O=Cc1csc(Br)n1 78.5, H-Br in hydrogen bromide (Br) 87.2
ΔH = 158.1 - 165.7 = -7.6 kcal/mol

O=Cc1nc(C(F)(F)F)cs1 + bromine (BrBr) -> O=CBr + FC(F)(F)c1csc(Br)n1
Broken: C-C in O=Cc1nc(C(F)(F)F)cs1 97.6, Br-Br in bromine (BrBr) 46.0
Formed: C-Br in O=CBr 67.7, C-Br in FC(F)(F)c1csc(Br)n1 78.7
ΔH = 143.6 - 146.4 = -2.8 kcal/mol